## Calculated heats of reaction (gas phase, 298.15 K, from a machine-learned potential, ±0.6 kcal/mol)

reaction	type	heat of reaction (kcal/mol)
O=CCNC(=O)CS + CO -> COC(O)CNC(=O)CS	addition of methanol to the carbonyl group	-14.6
O=CCNC(=O)CS + ClCl -> O=CCNC(=O)C(S)Cl + Cl	chlorination of a saturated carbon	-25.0
CCCC(Cl)C1CC1 + ClCl -> CC(Cl)CC(Cl)C1CC1 + Cl	chlorination of a saturated carbon	-31.3
CCCC(Cl)C1CC1 + [H][H] -> CCCC(Cl)C(C)C	opening of the three-membered ring with hydrogen	-37.1
CC(=O)NC(C)(C)CN + O -> CC(=O)O + CC(C)(N)CN	hydrolysis of the C(=O)-N bond	5.3
CC(=O)NC(C)(C)CN + C -> CC(=O)NC(C)C + CCN	exchange of groups with methane	6.8
CCCC(C)C(C)C + ClCl -> CCCC(C)(Cl)C(C)C + Cl	chlorination of a saturated carbon	-33.9
CCCC(C)C(C)C + C -> CC(C)C + CCCCC	exchange of groups with methane	1.8
O=C(O)C1CCOC1=O + ClCl -> O=C(O)C1CC(Cl)OC1=O + Cl	chlorination of a saturated carbon	-30.1
O=C(O)C1CCOC1=O + CO -> COC(=O)C1CCOC1=O + O	esterification with methanol	-4.3
CSn1ccc(=O)cc1 + O[N+](=O)[O-] -> CSn1ccc(=O)cc1[N+](=O)[O-] + O	nitration of the aromatic ring with nitric acid	-20.6
CSn1ccc(=O)cc1 + ClCl -> CSn1ccc(=O)cc1Cl + Cl	chlorination of the aromatic ring	-25.7
CSCC(N)CN(C)C + C -> CCSC + CN(C)CCN	exchange of groups with methane	6.2
CSCC(N)CN(C)C + C -> CC(N)CN(C)C + CSC	exchange of groups with methane	3.0
ON=Cc1cccs1 + ClCl -> ON=Cc1ccc(Cl)s1 + Cl	chlorination of the aromatic ring	-25.9
ON=Cc1cccs1 + ClCl -> ON=Cc1sccc1Cl + Cl	chlorination of the aromatic ring	-28.0